Computed isomers (isolated molecules, 298.15 K):

**C13H16N2 (±0.7 kcal/mol)**

| isomer | enthalpy above the lowest of these (kcal/mol) |
| --- | --- |
| CN(C)[C@@H]1CC[C@H]1c1ccc(C#N)cc1 | 0.0 |
| CN(C)[C@H]1C=C[C@@H](c2ccncc2)C=C1 | 6.9 |

**C13H14 (±0.2 kcal/mol)**

| isomer | enthalpy above the lowest of these (kcal/mol) |
| --- | --- |
| C#Cc1cccc(/C=C/CCC)c1 | 0.0 |
| C#Cc1cccc(/C=C\CCC)c1 | 1.7 |

**C7H14FN (±0.4 kcal/mol)**

| isomer | enthalpy above the lowest of these (kcal/mol) |
| --- | --- |
| CC(C)(C)C/C=N/CF | 0.0 |
| CC(C)(C)/C=N/CCF | 2.5 |
| C/N=C(/CCF)C(C)C | 5.9 |
| C/N=C(\CF)C(C)(C)C | 7.9 |
| C=CCC[C@@H](F)N(C)C | 12.8 |